**Vibrations of CC(=O)N[C@H](Br)CCCl, C5H9BrClNO (calculated, isolated molecules, harmonic)**

Frequencies (harmonic, cm-1): 40, 58, 69, 99, 176, 191, 195, 289, 308, 372, 438, 508, 543, 565, 610, 664, 703, 832, 867, 971, 1016, 1051, 1062, 1127, 1155, 1203, 1218, 1290, 1322, 1331, 1349, 1409, 1413, 1470, 1484, 1491, 1494, 1505, 1778, 3039, 3051, 3089, 3106, 3124, 3169, 3170, 3179, 3583
Zero-point energy: 88.9 kcal/mol
Entropy at 298.15 K (vibrations below 60 cm^-1 counted as 60): 440.4 J/(mol K)
Rotational constants (GHz): 1.149, 0.583, 0.464